Reaction energies, computed (isolated molecules, 298.15 K, from a machine-learned potential, ±0.7 kcal/mol)

{"reaction": "COC(=O)COC(=O)C(=O)S + hydrogen ([H][H]) -> COC(=O)COC(=O)C(O)S", "type": "reverse of the loss of hydrogen from the alcohol", "reaction_enthalpy_kcal_per_mol": -15.9, "delta_g_kcal_per_mol": -7.8}
{"reaction": "methanol (CO) + O=C(O)COC(=O)C(O)S -> COC(=O)COC(=O)C(O)S + water (O)", "type": "reverse of the hydrolysis of the C(=O)-O bond", "reaction_enthalpy_kcal_per_mol": -5.4, "delta_g_kcal_per_mol": -4.3}
{"reaction": "CC(C)N1CCOC(C(N)=O)C1 -> CC(C)N1CCOC(C#N)C1 + water (O)", "type": "reverse of the addition of water to the C≡N bond", "reaction_enthalpy_kcal_per_mol": 22.6, "delta_g_kcal_per_mol": 11.3}
{"reaction": "hydrogen cyanide (C#N) + CC1CN(C(C)C)CCO1 -> CC(C)N1CCOC(C#N)C1 + methane (C)", "type": "reverse of the exchange of groups with methane", "reaction_enthalpy_kcal_per_mol": -4.1, "delta_g_kcal_per_mol": -3.7}
{"reaction": "O=[N+]([O-])c1ccnnc1F + water (O) -> Fc1cccnn1 + nitric acid (O[N+](=O)[O-])", "type": "reverse of the nitration of the aromatic ring with nitric acid", "reaction_enthalpy_kcal_per_mol": 19.2, "delta_g_kcal_per_mol": 18.0}
{"reaction": "Fc1nnccc1Cl + hydrogen chloride (Cl) -> Fc1cccnn1 + chlorine (ClCl)", "type": "reverse of the chlorination of the aromatic ring", "reaction_enthalpy_kcal_per_mol": 25.8, "delta_g_kcal_per_mol": 25.4}